## Calculated reaction energies (gas phase, 298.15 K, from a machine-learned potential, ±0.7 kcal/mol)

{"reaction": "FCC(Cl)Cl + ClCl (chlorine) → FC(Cl)C(Cl)Cl + Cl (hydrogen chloride)", "reaction_enthalpy_kcal_per_mol": -27.7, "delta_g_kcal_per_mol": -27.0, "log10_k": 19.8}
{"reaction": "COCC(=O)c1nc(Cl)c[nH]1 + C#N (hydrogen cyanide) → COCC(O)(C#N)c1nc(Cl)c[nH]1", "reaction_enthalpy_kcal_per_mol": -10.0, "delta_g_kcal_per_mol": 1.3, "log10_k": -1.0}
{"reaction": "C=CC=C(C=O)[Si](C)(C)C + Cl (hydrogen chloride) → C=CCC(Cl)(C=O)[Si](C)(C)C", "reaction_enthalpy_kcal_per_mol": -7.4, "delta_g_kcal_per_mol": 2.6, "log10_k": -1.9}
{"reaction": "CC(=O)OC1CCC(=O)C(Br)C1 + ClCl (chlorine) → CC(=O)OC1(Cl)CCC(=O)C(Br)C1 + Cl (hydrogen chloride)", "reaction_enthalpy_kcal_per_mol": -26.6, "delta_g_kcal_per_mol": -25.5, "log10_k": 18.7}
{"reaction": "CCc1cc(C(C)C)cc([N+](=O)[O-])c1 + O[N+](=O)[O-] (nitric acid) → CCc1cc(C(C)C)c([N+](=O)[O-])c([N+](=O)[O-])c1 + O (water)", "reaction_enthalpy_kcal_per_mol": -19.5, "delta_g_kcal_per_mol": -17.9, "log10_k": 13.1}
{"reaction": "CS(=O)(=O)c1ccc2ccccc2c1 + ClCl (chlorine) → CS(=O)(=O)c1ccc2cccc(Cl)c2c1 + Cl (hydrogen chloride)", "reaction_enthalpy_kcal_per_mol": -28.6, "delta_g_kcal_per_mol": -28.0, "log10_k": 20.5}
{"reaction": "Fc1ccc(C2NC2Br)cc1 + ClCl (chlorine) → Fc1ccc(C2NC2(Cl)Br)cc1 + Cl (hydrogen chloride)", "reaction_enthalpy_kcal_per_mol": -25.9, "delta_g_kcal_per_mol": -24.9, "log10_k": 18.3}